**Deprotonation enthalpies of N#CCC=CCC(=O)O (calculated, isolated molecules, 298.15 K, ±0.02 eV)**

| ion formed | atom | deprotonation enthalpy (eV) |
| --- | --- | --- |
| N#CCC=CCC(=O)[O-] | O | 14.529 |
| N#C[CH-]C=CCC(=O)O | C | 14.933 |
| N#CCC=C[CH-]C(=O)O | C | 14.952 |